Isomers, computed (isolated molecules, 298.15 K)

C16H17P (±1.1 kJ/mol):

{"isomer": "CP(C)c1cccc(/C=C/c2ccccc2)c1", "relative_enthalpy_kj_per_mol": 0}
{"isomer": "CP(C)c1cccc(/C=C\\c2ccccc2)c1", "relative_enthalpy_kj_per_mol": 7}

C13H19FN4OS (±1.3 kJ/mol):

{"isomer": "CN(C)[C@@]1(CSc2ccncn2)[C@@H](C(N)=O)CC[C@@H]1F", "relative_enthalpy_kj_per_mol": 0}
{"isomer": "CN(C)[C@@]1(CSc2ccncn2)[C@@H](F)CC[C@H]1C(N)=O", "relative_enthalpy_kj_per_mol": 1}
{"isomer": "CN(C)[C@@]1(CSc2ccncn2)[C@H](F)CC[C@@H]1C(N)=O", "relative_enthalpy_kj_per_mol": 2}
{"isomer": "CN(C)[C@]1(CSc2ccncn2)[C@@H](C(N)=O)CC[C@@H]1F", "relative_enthalpy_kj_per_mol": 8}

C7H10F3N3 (±1 kJ/mol):

{"isomer": "N#CCN[C@@]1(CN)C[C@@H]1C(F)(F)F", "relative_enthalpy_kj_per_mol": 0}
{"isomer": "N#CCN[C@@]1(CN)C[C@H]1C(F)(F)F", "relative_enthalpy_kj_per_mol": 3}

C9H12N2S (±2 kJ/mol):

{"isomer": "C[C@@H]1CCc2cncnc2SC1", "relative_enthalpy_kj_per_mol": 0}
{"isomer": "c1ncc2c(n1)CCCCCS2", "relative_enthalpy_kj_per_mol": 8}
{"isomer": "NNc1ccc2c(c1)SCCC2", "relative_enthalpy_kj_per_mol": 69}
{"isomer": "c1ncc(SCC2CCC2)cn1", "relative_enthalpy_kj_per_mol": 111}

C7H10N2O (±1.9 kJ/mol):

{"isomer": "C=C[C@@H](CC#N)OC(C)=N", "relative_enthalpy_kj_per_mol": 0}
{"isomer": "CC(=O)C[C@@H]1N[C@H]1CC#N", "relative_enthalpy_kj_per_mol": 27}
{"isomer": "CC(=O)C[N@@]1C[C@@H]1CC#N", "relative_enthalpy_kj_per_mol": 56}
{"isomer": "NC[C@@H]1N[C@H]1c1ccco1", "relative_enthalpy_kj_per_mol": 78}
{"isomer": "C=C(CN)CO/C=C/C#N", "relative_enthalpy_kj_per_mol": 83}
{"isomer": "C=C[C@@H](C#N)OC/C=C\\N", "relative_enthalpy_kj_per_mol": 95}
{"isomer": "CC#CN1C[C@@H]1NC(C)=O", "relative_enthalpy_kj_per_mol": 164}
{"isomer": "C#CC[C@@H]1C[N@@]1NC(C)=O", "relative_enthalpy_kj_per_mol": 235}

C13H15N (±3 kJ/mol):

{"isomer": "C=C[C@@H]1CCC=C1c1ccc(N)cc1", "relative_enthalpy_kj_per_mol": 0}
{"isomer": "C=C(C)[C@@H]1C=C(c2ccc(N)cc2)C1", "relative_enthalpy_kj_per_mol": 78}
{"isomer": "C=CC[C@@H]1C=C(c2ccc(N)cc2)C1", "relative_enthalpy_kj_per_mol": 92}
{"isomer": "Nc1ccc(C2=C[C@@H](C3CC3)C2)cc1", "relative_enthalpy_kj_per_mol": 118}

C11H23NSi (±1 kJ/mol):

{"isomer": "C=C[C@@H](N/C=C/[Si](C)(C)C)C(C)C", "relative_enthalpy_kj_per_mol": 0}
{"isomer": "C=C[C@@H](N/C=C\\[Si](C)(C)C)C(C)C", "relative_enthalpy_kj_per_mol": 2}

C18H31BrO4 (±1.4 kJ/mol):

{"isomer": "CO[C@@H]1[C@@H](CO[C@H]2CCCCOCC2)C[C@@H]2[C@@H](CCO)C[C@@]21Br", "relative_enthalpy_kj_per_mol": 0}
{"isomer": "CO[C@@H]1[C@@H](CO[C@@H]2CCCCOCC2)C[C@H]2[C@H](CCO)C[C@]12Br", "relative_enthalpy_kj_per_mol": 89}
{"isomer": "CO[C@@H]1[C@@H](CO[C@H]2CCCCOCC2)C[C@@H]2[C@H](CCO)C[C@]21Br", "relative_enthalpy_kj_per_mol": 105}